Computed conformers of CC(=O)N[C@@H]1CCC[C@@H]1C(=O)N[C@@H]1CCC[C@H]2CCCCCC[C@H]21 (isolated molecules, atoms numbered as in the SMILES, hydrogens last, ±0.4 kJ/mol)

conformer	shape	energy above the lowest (kJ/mol)
1	C1-C2-N4-C5 -174°; C2-N4-C5-C6 -168°; C8-C9-C10-O11 -38°; C9-C10-N12-C13 170°; C10-N12-C13-C14 -159°; N12 on C13 axial; C18 on C17 equatorial; C23 on C24 axial	0.0
2	C1-C2-N4-C5 168°; C2-N4-C5-C6 180°; C8-C9-C10-O11 -32°; C9-C10-N12-C13 -177°; C10-N12-C13-C14 -83°; N12 on C13 axial; C18 on C17 equatorial; C23 on C24 axial	22.8
3	C1-C2-N4-C5 180°; C2-N4-C5-C6 -121°; C8-C9-C10-O11 -100°; C9-C10-N12-C13 -170°; C10-N12-C13-C14 -124°; hydrogen bond N4-H···O11 2.17 Å	32.8
4	C1-C2-N4-C5 -171°; C2-N4-C5-C6 63°; C8-C9-C10-O11 19°; C9-C10-N12-C13 173°; C10-N12-C13-C14 -155°; N12 on C13 axial; C18 on C17 equatorial; C23 on C24 axial	38.1
5	C1-C2-N4-C5 177°; C2-N4-C5-C6 -138°; C8-C9-C10-O11 32°; C9-C10-N12-C13 180°; C10-N12-C13-C14 -119°; hydrogen bond N12-H···O3 2.02 Å	42.7